Electron affinities of radicals (calculated, isolated molecules, 298.15 K, ±0.4 kcal/mol)

| radical | anion | electron affinity (kcal/mol) |
| --- | --- | --- |
| [CH2]S(=O)(=O)C(=O)CC=O | [CH2-]S(=O)(=O)C(=O)CC=O | 70.7 |
| CS(=O)(=O)C(=O)[CH]C=O | CS(=O)(=O)C(=O)[CH-]C=O | 87.8 |
| [CH2]S(=O)(=O)CC(=O)Br | [CH2-]S(=O)(=O)CC(=O)Br | 67.2 |
| [CH2]S(=O)(=O)CC(=O)F | [CH2-]S(=O)(=O)CC(=O)F | 65.1 |
| CS(=O)(=O)[CH]C(=O)F | CS(=O)(=O)[CH-]C(=O)F | 82.6 |
| [CH2]S(=O)(=O)CC=O | [CH2-]S(=O)(=O)CC=O | 60.7 |
| CS(=O)(=O)[CH]C=O | CS(=O)(=O)[CH-]C=O | 76.9 |
| [CH2]S(=O)C(=O)CO | [CH2-]S(=O)C(=O)CO | 56.0 |
| CS(=O)C(=O)[CH]O | CS(=O)C(=O)[CH-]O | 49.2 |
| CS(=O)C(=O)C[O] | CS(=O)C(=O)C[O-] | 71.2 |
| CS(=O)[CH]C(=O)Br | CS(=O)[CH-]C(=O)Br | 79.5 |